# Reaction energies (calculated, gas phase, 298.15 K, machine-learned potential, ±2 kJ/mol)

reaction: type, ΔH (kJ/mol), Gibbs energy of reaction (kJ/mol)
O=C(Br)CB(O)O + hydrogen chloride (Cl) -> O=C(Cl)CB(O)O + hydrogen bromide (Br): exchange of bromine for chlorine, 3, 3
O=C(CCF)C1CCC1 + hydrogen ([H][H]) -> CCC(C)C(=O)CCF: opening of the four-membered ring with hydrogen, -147, -117